# Conformers (calculated, gas phase, atoms numbered as in the SMILES, hydrogens last, ±0.4 kJ/mol)

## O=CCOCOCCl

conformer,shape,energy above the lowest (kJ/mol)
1,O1-C2-C3-O4 -180°; C2-C3-O4-C5 -176°; C3-O4-C5-O6 -68°; O4-C5-O6-C7 -66°; C5-O6-C7-Cl8 -73°,0.00
2,O1-C2-C3-O4 -8°; C2-C3-O4-C5 70°; C3-O4-C5-O6 122°; O4-C5-O6-C7 -55°; C5-O6-C7-Cl8 -65°,5.34
3,O1-C2-C3-O4 -3°; C2-C3-O4-C5 173°; C3-O4-C5-O6 -70°; O4-C5-O6-C7 -67°; C5-O6-C7-Cl8 -74°,5.44
4,O1-C2-C3-O4 155°; C2-C3-O4-C5 -80°; C3-O4-C5-O6 65°; O4-C5-O6-C7 -157°; C5-O6-C7-Cl8 -69°,6.43
5,O1-C2-C3-O4 168°; C2-C3-O4-C5 -86°; C3-O4-C5-O6 66°; O4-C5-O6-C7 -175°; C5-O6-C7-Cl8 73°,8.10

## O=CCOCOCF

conformer,shape,energy above the lowest (kJ/mol)
1,O1-C2-C3-O4 -180°; C2-C3-O4-C5 -179°; C3-O4-C5-O6 -69°; O4-C5-O6-C7 -72°; C5-O6-C7-F8 -74°,0.00
2,O1-C2-C3-O4 -175°; C2-C3-O4-C5 -172°; C3-O4-C5-O6 -67°; O4-C5-O6-C7 -71°; C5-O6-C7-F8 -73°,0.00
3,O1-C2-C3-O4 5°; C2-C3-O4-C5 -74°; C3-O4-C5-O6 -65°; O4-C5-O6-C7 -61°; C5-O6-C7-F8 90°,0.47
4,O1-C2-C3-O4 -168°; C2-C3-O4-C5 -174°; C3-O4-C5-O6 65°; O4-C5-O6-C7 61°; C5-O6-C7-F8 -88°,1.45
5,O1-C2-C3-O4 161°; C2-C3-O4-C5 -83°; C3-O4-C5-O6 68°; O4-C5-O6-C7 83°; C5-O6-C7-F8 -80°,3.40

## O=CCOCOCc1ccc(C(F)(F)F)cc1

conformer,shape,energy above the lowest (kJ/mol)
1,O1-C2-C3-O4 -177°; C2-C3-O4-C5 160°; C3-O4-C5-O6 -67°; O4-C5-O6-C7 -63°; C5-O6-C7-C8 88°,0.00
2,O1-C2-C3-O4 6°; C2-C3-O4-C5 -77°; C3-O4-C5-O6 -67°; O4-C5-O6-C7 -61°; C5-O6-C7-C8 94°,0.79
3,O1-C2-C3-O4 -5°; C2-C3-O4-C5 77°; C3-O4-C5-O6 69°; O4-C5-O6-C7 67°; C5-O6-C7-C8 69°,1.06
4,O1-C2-C3-O4 -4°; C2-C3-O4-C5 174°; C3-O4-C5-O6 -67°; O4-C5-O6-C7 -62°; C5-O6-C7-C8 100°,1.70
5,O1-C2-C3-O4 5°; C2-C3-O4-C5 -75°; C3-O4-C5-O6 -66°; O4-C5-O6-C7 -66°; C5-O6-C7-C8 -174°,1.92

## O=CCOCOCc1ccccc1

conformer,shape,energy above the lowest (kJ/mol)
1,O1-C2-C3-O4 162°; C2-C3-O4-C5 155°; C3-O4-C5-O6 -67°; O4-C5-O6-C7 -66°; C5-O6-C7-C8 86°,0.00
2,O1-C2-C3-O4 -179°; C2-C3-O4-C5 -176°; C3-O4-C5-O6 -65°; O4-C5-O6-C7 -67°; C5-O6-C7-C8 -66°,2.13
3,O1-C2-C3-O4 179°; C2-C3-O4-C5 -174°; C3-O4-C5-O6 -65°; O4-C5-O6-C7 -68°; C5-O6-C7-C8 -68°,2.23
4,O1-C2-C3-O4 -5°; C2-C3-O4-C5 -100°; C3-O4-C5-O6 62°; O4-C5-O6-C7 74°; C5-O6-C7-C8 -178°,3.28
5,O1-C2-C3-O4 176°; C2-C3-O4-C5 -178°; C3-O4-C5-O6 -65°; O4-C5-O6-C7 -67°; C5-O6-C7-C8 -176°,5.36

## O=[N+]([O-])COCOCB(O)O

conformer,shape,energy above the lowest (kJ/mol)
1,O1-N2-C4-O5 143°; N2-C4-O5-C6 -81°; C4-O5-C6-O7 63°; O5-C6-O7-C8 76°; C6-O7-C8-B9 -168°; hydrogen bond O11-H···O7 2.27 Å,0.00
2,O1-N2-C4-O5 -159°; N2-C4-O5-C6 87°; C4-O5-C6-O7 -67°; O5-C6-O7-C8 -74°; C6-O7-C8-B9 178°; hydrogen bond O11-H···O7 2.20 Å,11.47
3,O1-N2-C4-O5 22°; N2-C4-O5-C6 86°; C4-O5-C6-O7 -62°; O5-C6-O7-C8 174°; C6-O7-C8-B9 176°; hydrogen bond O10-H···O7 2.21 Å,11.71
4,O1-N2-C4-O5 174°; N2-C4-O5-C6 -176°; C4-O5-C6-O7 -66°; O5-C6-O7-C8 -68°; C6-O7-C8-B9 -179°; hydrogen bond O10-H···O7 2.19 Å,17.53
5,O1-N2-C4-O5 -179°; N2-C4-O5-C6 -81°; C4-O5-C6-O7 166°; O5-C6-O7-C8 -72°; C6-O7-C8-B9 -179°; hydrogen bond O10-H···O7 2.18 Å,18.91

## O=[N+]([O-])COCOCCCO

conformer,shape,energy above the lowest (kJ/mol)
1,O1-N2-C4-O5 5°; N2-C4-O5-C6 -76°; C4-O5-C6-O7 -53°; O5-C6-O7-C8 109°; C6-O7-C8-C9 -172°,0.00
2,O1-N2-C4-O5 -160°; N2-C4-O5-C6 88°; C4-O5-C6-O7 -63°; O5-C6-O7-C8 -77°; C6-O7-C8-C9 172°,0.55
3,O1-N2-C4-O5 -176°; N2-C4-O5-C6 -76°; C4-O5-C6-O7 -48°; O5-C6-O7-C8 114°; C6-O7-C8-C9 -171°; hydrogen bond O11-H···O7 2.05 Å,3.60
4,O1-N2-C4-O5 -161°; N2-C4-O5-C6 91°; C4-O5-C6-O7 -60°; O5-C6-O7-C8 -109°; C6-O7-C8-C9 85°,4.38
5,O1-N2-C4-O5 170°; N2-C4-O5-C6 81°; C4-O5-C6-O7 62°; O5-C6-O7-C8 -174°; C6-O7-C8-C9 71°,7.09